# Conformers, calculated (gas phase, atoms numbered as in the SMILES, hydrogens last, ±0.1 kcal/mol)

## C#Cc1cccc(N(C)C)c1N(C)C

conformer  shape                                  energy above the lowest (kcal/mol)
1          C6-C7-N8-C9 115°; C7-C11-N12-C13 144°  0.00
2          C6-C7-N8-C9 114°; C7-C11-N12-C13 120°  0.26
3          C6-C7-N8-C9 114°; C7-C11-N12-C13 114°  2.56

## C#Cc1cccc(NC(C)=O)c1N

conformer  shape                                                                                        energy above the lowest (kcal/mol)
1          C6-C7-N8-C9 130°; C7-N8-C9-C10 -174°; C7-C12-N13-H22 173°; hydrogen bond N13-H···O11 1.93 Å  0.00
2          C6-C7-N8-C9 -20°; C7-N8-C9-C10 178°; C7-C12-N13-H22 -54°                                     1.20
3          C6-C7-N8-C9 -96°; C7-N8-C9-C10 -9°; C7-C12-N13-H22 162°                                      1.57
4          C6-C7-N8-C9 64°; C7-N8-C9-C10 3°; C7-C12-N13-H22 27°                                         2.11